# Calculated reaction enthalpies from bond strengths (gas phase, 298.15 K, bond dissociation enthalpies in kJ/mol, ±2 kJ/mol)

CCCNC(=O)CN + N (ammonia) -> CN (methylamine) + CCNC(=O)CN: ΔH 47 kJ/mol
  broken: C-C in CCCNC(=O)CN 378, N-H in N (ammonia) 449
  formed: C-N in CN (methylamine) 352, C-H in CCNC(=O)CN 428

CCNC(=O)C(N)C#N + F (hydrogen fluoride) -> CCNF + N#CC(N)C=O: ΔH 315 kJ/mol
  broken: N-C in CCNC(=O)C(N)C#N 421, F-H in F (hydrogen fluoride) 570
  formed: N-F in CCNF 296, C-H in N#CC(N)C=O 380

CCNC(=O)C(N)C=O + N (ammonia) -> NC=O (formamide) + CCNC(=O)CN: ΔH -26 kJ/mol
  broken: C-C in CCNC(=O)C(N)C=O 307, N-H in N (ammonia) 449
  formed: C-N in NC=O (formamide) 416, C-H in CCNC(=O)CN 366

CCNC(=O)C(N)O + CCl (chloromethane) -> CCNC(C)=O + NC(O)Cl: ΔH -5 kJ/mol
  broken: C-C in CCNC(=O)C(N)O 367, C-Cl in CCl (chloromethane) 350
  formed: C-C in CCNC(C)=O 369, C-Cl in NC(O)Cl 353